Enthalpies of isomers, computed (isolated molecules, 298.15 K, machine-learned potential, ±0.012 eV):

C8H14ClN

| isomer | relative enthalpy (eV) |
| --- | --- |
| NC[C@@H]1C=CCC[C@H]1CCl | 0.000 |
| NC[C@@H]1C=CCC[C@@H]1CCl | 0.031 |

C12H8F3NO

| isomer | relative enthalpy (eV) |
| --- | --- |
| C#CCC(=O)/N=C/c1ccc(C(F)(F)F)cc1 | 0.000 |
| C#CCC(=O)/N=C\c1ccc(C(F)(F)F)cc1 | 0.123 |

C15H24N2Si

| isomer | relative enthalpy (eV) |
| --- | --- |
| C[Si](C)(C)[C@@H]1c2cnncc2C[C@@H]2CCCC[C@H]21 | 0.000 |
| C[Si](C)(C)[C@@H]1c2cnncc2C[C@H]2CCCC[C@H]21 | 0.071 |
| C[Si](C)(C)[C@@H]1c2cnncc2C[C@@H]2CCCC[C@@H]21 | 0.217 |
| C[Si](C)(C)[C@@H]1c2cnncc2C[C@H]2CCCC[C@@H]21 | 0.370 |